**Heats of reaction, calculated (gas phase, 298.15 K, ±4 kJ/mol)**

reaction	type	ΔH (kJ/mol)	ΔG (kJ/mol)
NC1NC(S)CCS1 + OO (hydrogen peroxide) ⇌ NC1NC(S)CCS1=O + O (water)	oxidation of the sulfur atom with hydrogen peroxide	-219.6	-215.0
NC1NC(S)CCS1 + ClCl (chlorine) ⇌ NC1NC(S)(Cl)CCS1 + Cl (hydrogen chloride)	chlorination of a saturated carbon	-140.2	-137.0
NC1NC(S)CCS1 + ClCl (chlorine) ⇌ NC1NC(S)C(Cl)CS1 + Cl (hydrogen chloride)	chlorination of a saturated carbon	-122.6	-121.0
COP(=O)(Cc1ccc(Cl)cc1)OC + ClCl (chlorine) ⇌ COP(=O)(Cc1ccc(Cl)c(Cl)c1)OC + Cl (hydrogen chloride)	chlorination of the aromatic ring	-113.2	-109.6
COP(=O)(Cc1ccc(Cl)cc1)OC + C (methane) ⇌ COP(C)(=O)OC + Cc1ccc(Cl)cc1	exchange of groups with methane	11.3	-4.6
COP(=O)(Cc1ccc(Cl)cc1)OC + O[N+](=O)[O-] (nitric acid) ⇌ COP(=O)(Cc1ccc(Cl)c([N+](=O)[O-])c1)OC + O (water)	nitration of the aromatic ring with nitric acid	-97.7	-91.4
COP(=O)(Cc1ccc(Cl)cc1)OC + O[N+](=O)[O-] (nitric acid) ⇌ COP(=O)(Cc1ccc(Cl)cc1[N+](=O)[O-])OC + O (water)	nitration of the aromatic ring with nitric acid	-112.3	-103.7
COP(=O)(Cc1ccc(Cl)cc1)OC + ClCl (chlorine) ⇌ COP(=O)(Cc1ccc(Cl)cc1)OCCl + Cl (hydrogen chloride)	chlorination of a saturated carbon	-119.7	-115.3
COP(=O)(Cc1ccc(Cl)cc1)OC + ClCl (chlorine) ⇌ COP(=O)(OC)C(Cl)c1ccc(Cl)cc1 + Cl (hydrogen chloride)	chlorination of a saturated carbon	-100.4	-97.9
COP(=O)(Cc1ccc(Cl)cc1)OC + O (water) ⇌ CO (methanol) + COP(=O)(O)Cc1ccc(Cl)cc1	hydrolysis of the phosphate	13.6	8.4
COP(=O)(Cc1ccc(Cl)cc1)OC + ClCl (chlorine) ⇌ COP(=O)(Cc1ccc(Cl)cc1Cl)OC + Cl (hydrogen chloride)	chlorination of the aromatic ring	-119.5	-116.3
Clc1cscc1-c1ccccc1 + O[N+](=O)[O-] (nitric acid) ⇌ O=[N+]([O-])c1ccccc1-c1cscc1Cl + O (water)	nitration of the aromatic ring with nitric acid	-113.0	-105.5
Clc1cscc1-c1ccccc1 + ClCl (chlorine) ⇌ Clc1csc(Cl)c1-c1ccccc1 + Cl (hydrogen chloride)	chlorination of the aromatic ring	-104.1	-102.4
Clc1cscc1-c1ccccc1 + ClCl (chlorine) ⇌ Clc1ccc(-c2cscc2Cl)cc1 + Cl (hydrogen chloride)	chlorination of the aromatic ring	-122.9	-120.7
Clc1cscc1-c1ccccc1 + O[N+](=O)[O-] (nitric acid) ⇌ O=[N+]([O-])c1ccc(-c2cscc2Cl)cc1 + O (water)	nitration of the aromatic ring with nitric acid	-127.4	-121.1
COC(=O)C1CCN(Cc2ccccc2)C(=O)C1 + ClCl (chlorine) ⇌ COC(=O)C1CC(=O)N(Cc2ccccc2)C(Cl)C1 + Cl (hydrogen chloride)	chlorination of a saturated carbon	-139.0	-136.1
COC(=O)C1CCN(Cc2ccccc2)C(=O)C1 + O[N+](=O)[O-] (nitric acid) ⇌ COC(=O)C1CCN(Cc2ccc([N+](=O)[O-])cc2)C(=O)C1 + O (water)	nitration of the aromatic ring with nitric acid	-128.1	-121.1
COC(=O)C1CCN(Cc2ccccc2)C(=O)C1 + C (methane) ⇌ CC1CCN(Cc2ccccc2)C(=O)C1 + COC=O (methyl formate)	exchange of groups with methane	33.4	24.1
COC(=O)C1CCN(Cc2ccccc2)C(=O)C1 + ClCl (chlorine) ⇌ COC(=O)C1CCN(Cc2cccc(Cl)c2)C(=O)C1 + Cl (hydrogen chloride)	chlorination of the aromatic ring	-126.4	-121.1
COC(=O)C1CCN(Cc2ccccc2)C(=O)C1 + O[N+](=O)[O-] (nitric acid) ⇌ COC(=O)C1CCN(Cc2ccccc2[N+](=O)[O-])C(=O)C1 + O (water)	nitration of the aromatic ring with nitric acid	-114.9	-107.2
COC(=O)C1CCN(Cc2ccccc2)C(=O)C1 + ClCl (chlorine) ⇌ COC(=O)C1CCN(Cc2ccccc2Cl)C(=O)C1 + Cl (hydrogen chloride)	chlorination of the aromatic ring	-123.7	-119.9
COC(=O)C1CCN(Cc2ccccc2)C(=O)C1 + O (water) ⇌ CO (methanol) + O=C(O)C1CCN(Cc2ccccc2)C(=O)C1	hydrolysis of the C(=O)-O bond	20.5	16.3
COC(=O)C1CCN(Cc2ccccc2)C(=O)C1 + ClCl (chlorine) ⇌ COC(=O)C1CC(=O)N(Cc2ccccc2)CC1Cl + Cl (hydrogen chloride)	chlorination of a saturated carbon	-123.6	-120.0
COC(=O)C1CCC(=O)C(C(=O)O)C1 + O (water) ⇌ CO (methanol) + O=C(O)C1CCC(=O)C(C(=O)O)C1	hydrolysis of the C(=O)-O bond	20.9	15.7
COC(=O)C1CCC(=O)C(C(=O)O)C1 + CN (methylamine) ⇌ CNC(=O)C1CC(C(=O)OC)CCC1=O + O (water)	condensation of the acid with methylamine	-39.6	-35.1
COC(=O)C1CCC(=O)C(C(=O)O)C1 + C#N (hydrogen cyanide) ⇌ COC(=O)C1CCC(O)(C#N)C(C(=O)O)C1	addition of hydrogen cyanide to the carbonyl group	-62.3	-12.8
COC(=O)C1CCC(=O)C(C(=O)O)C1 + ClCl (chlorine) ⇌ COC(=O)C1CCC(=O)C(C(=O)O)C1Cl + Cl (hydrogen chloride)	chlorination of a saturated carbon	-123.0	-118.4
COC(=O)C1CCC(=O)C(C(=O)O)C1 + CO (methanol) ⇌ COC(=O)C1CCC(O)(OC)C(C(=O)O)C1	addition of methanol to the carbonyl group	-60.1	-3.8
COC(=O)C1CCC(=O)C(C(=O)O)C1 + NO (hydroxylamine) ⇌ COC(=O)C1CCC(=NO)C(C(=O)O)C1 + O (water)	oxime formation	-47.5	-41.3
COC(=O)C1CCC(=O)C(C(=O)O)C1 + C (methane) ⇌ CC1CCC(=O)C(C(=O)O)C1 + COC=O (methyl formate)	exchange of groups with methane	32.2	24.7
COC(=O)C1CCC(=O)C(C(=O)O)C1 + [H][H] (hydrogen) ⇌ COC(=O)C1CCC(O)C(C(=O)O)C1	hydrogenation of the C=O bond	-80.1	-42.4
C[Si](C)(C)N(C(=O)C1CCCC1)c1ccccc1 + ClCl (chlorine) ⇌ C[Si](C)(C)N(C(=O)C1CCCC1)c1ccc(Cl)cc1 + Cl (hydrogen chloride)	chlorination of the aromatic ring	-121.4	-118.2
C[Si](C)(C)N(C(=O)C1CCCC1)c1ccccc1 + ClCl (chlorine) ⇌ C[Si](C)(C)N(C(=O)C1CCCC1Cl)c1ccccc1 + Cl (hydrogen chloride)	chlorination of a saturated carbon	-132.2	-127.7
C[Si](C)(C)N(C(=O)C1CCCC1)c1ccccc1 + O (water) ⇌ C[Si](C)(C)Nc1ccccc1 + O=C(O)C1CCCC1 (carboxycyclopentane)	hydrolysis of the C(=O)-N bond	9.0	-2.1
C[Si](C)(C)N(C(=O)C1CCCC1)c1ccccc1 + ClCl (chlorine) ⇌ C[Si](C)(C)N(C(=O)C1CCC(Cl)C1)c1ccccc1 + Cl (hydrogen chloride)	chlorination of a saturated carbon	-137.4	-132.8
C[Si](C)(C)N(C(=O)C1CCCC1)c1ccccc1 + O[N+](=O)[O-] (nitric acid) ⇌ C[Si](C)(C)N(C(=O)C1CCCC1)c1ccccc1[N+](=O)[O-] + O (water)	nitration of the aromatic ring with nitric acid	-114.9	-107.0
C[Si](C)(C)N(C(=O)C1CCCC1)c1ccccc1 + ClCl (chlorine) ⇌ C[Si](C)(C)N(C(=O)C1CCCC1)c1ccccc1Cl + Cl (hydrogen chloride)	chlorination of the aromatic ring	-124.5	-119.9
C[Si](C)(C)N(C(=O)C1CCCC1)c1ccccc1 + C (methane) ⇌ CC1CCCC1 (methylcyclopentane) + C[Si](C)(C)N(C=O)c1ccccc1	exchange of groups with methane	36.0	23.9
C[Si](C)(C)N(C(=O)C1CCCC1)c1ccccc1 + O[N+](=O)[O-] (nitric acid) ⇌ C[Si](C)(C)N(C(=O)C1CCCC1)c1ccc([N+](=O)[O-])cc1 + O (water)	nitration of the aromatic ring with nitric acid	-125.9	-118.2